# Isomers, computed (isolated molecules, 298.15 K, from a machine-learned potential, ±1.4 kJ/mol)

## C17H26N2O2S2

isomer: ΔH relative to the lowest isomer listed (kJ/mol)
O=S(=O)(N[C@H]1CCCC[C@H]2CCCC[C@H]21)[C@@H]1Cc2sccc2N1: 14.5
O=S(=O)(N[C@H]1CCCC[C@H]2CCCC[C@H]21)[C@H]1Cc2sccc2N1: 7.1
O=S(=O)(N[C@H]1CCCC[C@H]2CCCC[C@@H]21)[C@H]1Cc2sccc2N1: 2.6
O=S(=O)(N[C@H]1CCCC[C@@H]2CCCC[C@H]21)[C@H]1Cc2sccc2N1: 0.0

## C6H11NO4S

CS(=O)(=O)[C@H]1CCC[C@H]1[N+](=O)[O-]: 17.6
CS(=O)(=O)[C@H]1CCC[C@@H]1[N+](=O)[O-]: 0.0

## C2H6ClO4P

CO[P@](=O)(O)OCCl: 55.8
O=P(O)(O)OCCCl: 0.0